Conformers, calculated (isolated molecules, atoms numbered as in the SMILES, hydrogens last, ±0.1 kcal/mol):

**C(=N/[C@@H]1CCCSC1)/[C@@H]1CCS[C@@H]2CCSC[C@@H]2C1**

{"conformer": "1", "shape": "C1-N2-C3-C4 -131°; N2-C1-C9-C10 73°; N2 on C3 equatorial; S12 on C13 equatorial; C19 on C18 axial", "delta_e_kcal_per_mol": 0.00}
{"conformer": "2", "shape": "C1-N2-C3-C4 -117°; N2-C1-C9-C10 -166°; N2 on C3 equatorial; S12 on C13 equatorial; C19 on C18 axial", "delta_e_kcal_per_mol": 3.38}
{"conformer": "3", "shape": "C1-N2-C3-C4 156°; N2-C1-C9-C10 -165°; N2 on C3 axial; S12 on C13 equatorial; C19 on C18 axial", "delta_e_kcal_per_mol": 4.26}
{"conformer": "4", "shape": "C1-N2-C3-C4 -149°; N2-C1-C9-C10 -117°; N2 on C3 equatorial; S12 on C13 equatorial; C19 on C18 axial", "delta_e_kcal_per_mol": 5.07}
{"conformer": "5", "shape": "C1-N2-C3-C4 -124°; N2-C1-C9-C10 72°", "delta_e_kcal_per_mol": 6.66}

**C(=N/[C@@H]1CCCSC1)/[C@@H]1CCS[C@H]2CCSC[C@@H]2C1**

{"conformer": "1", "shape": "C1-N2-C3-C4 -126°; N2-C1-C9-C10 75°", "delta_e_kcal_per_mol": 0.00}
{"conformer": "2", "shape": "C1-N2-C3-C4 -116°; N2-C1-C9-C10 -153°", "delta_e_kcal_per_mol": 1.16}
{"conformer": "3", "shape": "C1-N2-C3-C4 -114°; N2-C1-C9-C10 -152°", "delta_e_kcal_per_mol": 1.64}
{"conformer": "4", "shape": "C1-N2-C3-C4 -142°; N2-C1-C9-C10 -143°", "delta_e_kcal_per_mol": 2.21}

**C(=N/[C@@H]1CCCSC1)/[C@H]1CCS[C@@H]2CCSC[C@@H]2C1**

{"conformer": "1", "shape": "C1-N2-C3-C4 -120°; N2-C1-C9-C10 -72°", "delta_e_kcal_per_mol": 0.00}
{"conformer": "2", "shape": "C1-N2-C3-C4 -125°; N2-C1-C9-C10 160°", "delta_e_kcal_per_mol": 0.71}
{"conformer": "3", "shape": "C1-N2-C3-C4 -149°; N2-C1-C9-C10 96°", "delta_e_kcal_per_mol": 1.13}
{"conformer": "4", "shape": "C1-N2-C3-C4 -153°; N2-C1-C9-C10 118°", "delta_e_kcal_per_mol": 1.20}
{"conformer": "5", "shape": "C1-N2-C3-C4 -93°; N2-C1-C9-C10 146°", "delta_e_kcal_per_mol": 2.53}

**C(=N/[C@@H]1CCCSC1)/c1ccc2nnncc2c1**

{"conformer": "1", "shape": "C1-N2-C3-C4 -125°; N2-C1-C9-C10 -50°; N2 on C3 axial", "delta_e_kcal_per_mol": 0.00}
{"conformer": "2", "shape": "C1-N2-C3-C4 -128°; N2-C1-C9-C10 -48°; N2 on C3 axial", "delta_e_kcal_per_mol": 0.00}
{"conformer": "3", "shape": "C1-N2-C3-C4 -150°; N2-C1-C9-C10 74°; N2 on C3 axial", "delta_e_kcal_per_mol": 0.48}
{"conformer": "4", "shape": "C1-N2-C3-C4 -89°; N2-C1-C9-C10 116°; N2 on C3 axial", "delta_e_kcal_per_mol": 0.98}
{"conformer": "5", "shape": "C1-N2-C3-C4 -138°; N2-C1-C9-C10 144°", "delta_e_kcal_per_mol": 1.26}

**C(=N\[C@@H]1CCCSC1)/c1ccc2nnncc2c1**

{"conformer": "1", "shape": "C1-N2-C3-C4 -117°; N2-C1-C9-C10 0°; N2 on C3 equatorial", "delta_e_kcal_per_mol": 0.00}
{"conformer": "2", "shape": "C1-N2-C3-C4 -119°; N2-C1-C9-C10 180°; N2 on C3 equatorial", "delta_e_kcal_per_mol": 0.72}
{"conformer": "3", "shape": "C1-N2-C3-C4 64°; N2-C1-C9-C10 0°; N2 on C3 equatorial", "delta_e_kcal_per_mol": 3.10}
{"conformer": "4", "shape": "C1-N2-C3-C4 64°; N2-C1-C9-C10 179°; N2 on C3 equatorial", "delta_e_kcal_per_mol": 3.82}

**C(=N\[C@@H]1CCCc2c1ccc1c2SCC1)/c1ncsn1**

{"conformer": "1", "shape": "C1-N2-C3-C4 -129°; N2-C1-C16-N17 -3°", "delta_e_kcal_per_mol": 0.00}
{"conformer": "2", "shape": "C1-N2-C3-C4 -112°; N2-C1-C16-N17 2°", "delta_e_kcal_per_mol": 0.41}
{"conformer": "3", "shape": "C1-N2-C3-C4 -115°; N2-C1-C16-N17 1°", "delta_e_kcal_per_mol": 0.49}
{"conformer": "4", "shape": "C1-N2-C3-C4 -130°; N2-C1-C16-N17 171°", "delta_e_kcal_per_mol": 0.76}